Acidities (calculated, isolated molecules, 298.15 K, from a machine-learned potential, ±0.02 eV):

CC(=O)c1c(O)cccc1C(=O)O

ion formed,atom,deprotonation enthalpy (eV)
CC(=O)c1c(O)cccc1C(=O)[O-],O,14.246
CC(=O)c1c([O-])cccc1C(=O)O,O,14.340
[CH2-]C(=O)c1c(O)cccc1C(=O)O,C,14.710

CSCC(=O)N(C)CCO

ion formed,atom,deprotonation enthalpy (eV)
CS[CH-]C(=O)N(C)CCO,C,15.526
CSCC(=O)N(C)CC[O-],O,15.729

CC(=O)Nc1cc(C#N)[nH]n1

ion formed,atom,deprotonation enthalpy (eV)
CC(=O)Nc1cc(C#N)[n-]n1,N,14.239
CC(=O)[N-]c1cc(C#N)[nH]n1,N,14.820
[CH2-]C(=O)Nc1cc(C#N)[nH]n1,C,15.690